Calculated proton affinities (isolated molecules, 298.15 K, from a machine-learned potential, ±3 kJ/mol)

**O=C(NC1CCCCCC1)c1cccc2nnccc12**

ion formed: atom | proton affinity (kJ/mol)
- O=C(NC1CCCCCC1)c1cccc2n[nH+]ccc12: N | 958.5
- O=C(NC1CCCCCC1)c1cccc2[nH+]nccc12: N | 953.4
- [OH+]=C(NC1CCCCCC1)c1cccc2nnccc12: O | 901.8

**O=C(NC1CCCCCS1)n1cnc2ccccc21**

- O=C(NC1CCCCCS1)n1c[nH+]c2ccccc21: N | 955.1
- [OH+]=C(NC1CCCCCS1)n1cnc2ccccc21: O | 899.6
- O=C(NC1CCCCC[SH+]1)n1cnc2ccccc21: S | 847.2

**O=C(NC1CCCCN1)n1ccnc1**

- O=C(NC1CCCCN1)n1cc[nH+]c1: N | 958.6
- O=C(NC1CCCC[NH2+]1)n1ccnc1: N | 952.2

**O=C(NC1CCCCc2c1ccc1c2CCS1)c1ccccc1**

- [OH+]=C(NC1CCCCc2c1ccc1c2CCS1)c1ccccc1: O | 940.5
- O=C(NC1CCCCc2c1ccc1c2CC[SH+]1)c1ccccc1: S | 864.1

**O=C(NC1CCCNC1)N(c1cncs1)C1CCC(O)CS1**

- O=C(NC1CCC[NH2+]C1)N(c1cncs1)C1CCC(O)CS1: N | 991.2
- O=C(NC1CCCNC1)N(c1c[nH+]cs1)C1CCC(O)CS1: N | 960.5
- O=C(NC1CCCNC1)N(c1cncs1)C1CCC(O)C[SH+]1: S | 894.2